Calculated enthalpies of isomers of C12H14O (isolated molecules, 298.15 K, machine-learned potential, ±0.2 kcal/mol)

isomer: enthalpy above the lowest of these (kcal/mol)
- c1ccc2c(c1)C[C@H]1COCC[C@@H]21: 0.0
- c1ccc2c(c1)C[C@H]1COCC[C@H]21: 2.5